Reaction enthalpies from bond strengths (calculated, isolated molecules, 298.15 K, bond dissociation enthalpies in kJ/mol, machine-learned potential, ±2 kJ/mol)

C=C(COC=CC(C)C)c1ccccc1 + O -> CC(C)C=CO + C=C(CO)c1ccccc1
Broken: C-O in C=C(COC=CC(C)C)c1ccccc1 424, O-H in O 496
Formed: C-O in CC(C)C=CO 455, O-H in C=C(CO)c1ccccc1 443
ΔH = 920 - 898 = 22 kJ/mol

CC(=O)c1coc(CO)n1 + F -> CC(=O)F + OCc1ncco1
Broken: C-C in CC(=O)c1coc(CO)n1 440, F-H in F 570
Formed: C-F in CC(=O)F 509, C-H in OCc1ncco1 500
ΔH = 1010 - 1009 = 1 kJ/mol

BrCCCCCC1CC1 + S -> SC1CC1 + CCCCCBr
Broken: C-C in BrCCCCCC1CC1 411, S-H in S 380
Formed: C-S in SC1CC1 349, C-H in CCCCCBr 425
ΔH = 791 - 774 = 17 kJ/mol